Computed proton affinities (isolated molecules, 298.15 K, ±0.6 kcal/mol)

**OC(=CC1CC1)CC1CCC1**

ion formed: atom | proton affinity (kcal/mol)
- [OH2+]C(=CC1CC1)CC1CCC1: O | 192.5

**CS(=O)(=O)CC(B(O)OC#N)c1nsc(C=O)n1**

- CS(=O)(=O)CC(B(O)OC#N)c1nsc(C=[OH+])n1: O | 193.1
- CS(=O)(=[OH+])CC(B(O)OC#N)c1nsc(C=O)n1: O | 188.3